## Torsional profiles of CCCCCl (computed, gas phase, the rest relaxed at each angle, atoms numbered as in the SMILES, hydrogens last, ±0.1 kcal/mol)

C2-C3-C4-Cl5 angle (degrees): relative energy (kcal/mol)
-150: 1.9
-120: 3.5
-90: 1.8
-60: 0.0
-30: 2.6
0: 5.9
30: 2.6
60: 0.0
90: 1.8
120: 3.5
150: 1.9
180: 0.5